**Reaction energies, computed (gas phase, 298.15 K, from a machine-learned potential, ±0.7 kcal/mol)**

reaction: heat of reaction (kcal/mol)
O=C(NC[N+](=O)[O-])OCCO + O → O=C(O)NC[N+](=O)[O-] + OCCO: 3.8
O=C(NC[N+](=O)[O-])OCCO + ClCl → O=C(NC[N+](=O)[O-])OCC(O)Cl + Cl: -33.2